**Calculated reaction enthalpies from bond strengths (isolated molecules, 298.15 K, bond dissociation enthalpies in kJ/mol, ±2 kJ/mol)**

CN(C=CP(C)C)CCCl + Cl → CN(C=CP(C)CCl)CCCl + [H][H]
Broken: C-H in CN(C=CP(C)C)CCCl 407.4, Cl-H in Cl 431.1
Formed: C-Cl in CN(C=CP(C)CCl)CCCl 334.0, H-H in [H][H] 435.4
ΔH = 838.5 - 769.4 = 69.1 kJ/mol

CN(C=CS(C)=O)COc1ccccc1 + CCl → COc1ccccc1 + CN(C=CS(C)=O)CCl
Broken: O-C in CN(C=CS(C)=O)COc1ccccc1 257.6, C-Cl in CCl 349.7
Formed: O-C in COc1ccccc1 271.9, C-Cl in CN(C=CS(C)=O)CCl 328.6
ΔH = 607.3 - 600.5 = 6.8 kJ/mol